Deprotonation enthalpies of C#CC1=NOCC1, computed (isolated molecules, 298.15 K, ±1.8 kJ/mol)

ion formed,atom,deprotonation enthalpy (kJ/mol)
[C-]#CC1=NOCC1,C,1523.1